Computed conformers (gas phase, atoms numbered as in the SMILES, hydrogens last, machine-learned potential, ±0.1 kcal/mol)

**N#CCC(=O)C[C@H](O)[N+](=O)[O-]**

{"conformer": "1", "shape": "C2-C3-C4-O5 137°; C3-C4-C6-C7 -139°; C4-C6-C7-O8 -169°; C6-C7-O8-H17 -172°; C6-C7-N9-O10 -24°", "delta_e_kcal_per_mol": 0.00}
{"conformer": "2", "shape": "C2-C3-C4-O5 -146°; C3-C4-C6-C7 163°; C4-C6-C7-O8 62°; C6-C7-O8-H17 -60°; C6-C7-N9-O10 131°; hydrogen bond O8-H···O5 2.11 Å", "delta_e_kcal_per_mol": 0.42}
{"conformer": "3", "shape": "C2-C3-C4-O5 -139°; C3-C4-C6-C7 138°; C4-C6-C7-O8 54°; C6-C7-O8-H17 -42°; C6-C7-N9-O10 -82°; hydrogen bond O8-H···O5 1.94 Å", "delta_e_kcal_per_mol": 0.92}
{"conformer": "4", "shape": "C2-C3-C4-O5 5°; C3-C4-C6-C7 -138°; C4-C6-C7-O8 -168°; C6-C7-O8-H17 -171°; C6-C7-N9-O10 157°", "delta_e_kcal_per_mol": 1.14}
{"conformer": "5", "shape": "C2-C3-C4-O5 152°; C3-C4-C6-C7 -162°; C4-C6-C7-O8 64°; C6-C7-O8-H17 -143°; C6-C7-N9-O10 -45°; hydrogen bond O8-H···O11 1.99 Å", "delta_e_kcal_per_mol": 1.29}

**N#CCC(=O)C[C@H](O)c1ccc(Cl)cc1**

{"conformer": "1", "shape": "C2-C3-C4-O5 -139°; C3-C4-C6-C7 -179°; C4-C6-C7-O8 -61°; C6-C7-O8-H21 67°; C6-C7-C9-C10 107°; hydrogen bond O8-H···O5 2.13 Å", "delta_e_kcal_per_mol": 0.00}
{"conformer": "2", "shape": "C2-C3-C4-O5 -134°; C3-C4-C6-C7 97°; C4-C6-C7-O8 -59°; C6-C7-O8-H21 -177°; C6-C7-C9-C10 74°", "delta_e_kcal_per_mol": 0.46}
{"conformer": "3", "shape": "C2-C3-C4-O5 138°; C3-C4-C6-C7 -46°; C4-C6-C7-O8 -52°; C6-C7-O8-H21 -174°; C6-C7-C9-C10 77°", "delta_e_kcal_per_mol": 0.59}
{"conformer": "4", "shape": "C2-C3-C4-O5 3°; C3-C4-C6-C7 -174°; C4-C6-C7-O8 -62°; C6-C7-O8-H21 66°; C6-C7-C9-C10 -77°; hydrogen bond O8-H···O5 2.12 Å", "delta_e_kcal_per_mol": 0.93}
{"conformer": "5", "shape": "C2-C3-C4-O5 -147°; C3-C4-C6-C7 150°; C4-C6-C7-O8 64°; C6-C7-O8-H21 -53°; C6-C7-C9-C10 -60°; hydrogen bond O8-H···O5 2.02 Å", "delta_e_kcal_per_mol": 0.98}

**N#CCC(=O)C[C@H](O)c1cccs1**

{"conformer": "1", "shape": "C2-C3-C4-O5 -139°; C3-C4-C6-C7 118°; C4-C6-C7-O8 66°; C6-C7-O8-H19 -42°; C6-C7-C9-C10 121°; hydrogen bond O8-H···O5 2.02 Å", "delta_e_kcal_per_mol": 0.00}
{"conformer": "2", "shape": "C2-C3-C4-O5 -150°; C3-C4-C6-C7 179°; C4-C6-C7-O8 -60°; C6-C7-O8-H19 64°; C6-C7-C9-C10 -90°; hydrogen bond O8-H···O5 2.12 Å", "delta_e_kcal_per_mol": 0.22}
{"conformer": "3", "shape": "C2-C3-C4-O5 157°; C3-C4-C6-C7 -171°; C4-C6-C7-O8 -63°; C6-C7-O8-H19 66°; C6-C7-C9-C10 107°; hydrogen bond O8-H···O5 2.12 Å", "delta_e_kcal_per_mol": 0.56}
{"conformer": "4", "shape": "C2-C3-C4-O5 -3°; C3-C4-C6-C7 -106°; C4-C6-C7-O8 -180°; C6-C7-O8-H19 -177°; C6-C7-C9-C10 -99°", "delta_e_kcal_per_mol": 0.58}
{"conformer": "5", "shape": "C2-C3-C4-O5 -137°; C3-C4-C6-C7 97°; C4-C6-C7-O8 -57°; C6-C7-O8-H19 -170°; C6-C7-C9-C10 62°", "delta_e_kcal_per_mol": 0.74}

**N#CC[C@H](O)CC(=O)CC(F)F**

{"conformer": "1", "shape": "C2-C3-C4-O5 -178°; C3-C4-O5-H16 175°; C3-C4-C6-C7 -180°; C4-C6-C7-O8 -9°; C6-C7-C9-C10 153°; hydrogen bond O5-H···O8 2.10 Å", "delta_e_kcal_per_mol": 0.00}
{"conformer": "2", "shape": "C2-C3-C4-O5 180°; C3-C4-O5-H16 174°; C3-C4-C6-C7 178°; C4-C6-C7-O8 -5°; C6-C7-C9-C10 -111°; hydrogen bond O5-H···O8 2.09 Å", "delta_e_kcal_per_mol": 0.44}
{"conformer": "3", "shape": "C2-C3-C4-O5 179°; C3-C4-O5-H16 -71°; C3-C4-C6-C7 62°; C4-C6-C7-O8 16°; C6-C7-C9-C10 -159°; hydrogen bond O5-H···O8 2.09 Å", "delta_e_kcal_per_mol": 0.61}
{"conformer": "4", "shape": "C2-C3-C4-O5 64°; C3-C4-O5-H16 -63°; C3-C4-C6-C7 -68°; C4-C6-C7-O8 0°; C6-C7-C9-C10 112°", "delta_e_kcal_per_mol": 1.90}
{"conformer": "5", "shape": "C2-C3-C4-O5 -173°; C3-C4-O5-H16 -71°; C3-C4-C6-C7 66°; C4-C6-C7-O8 15°; C6-C7-C9-C10 76°; hydrogen bond O5-H···O8 2.03 Å", "delta_e_kcal_per_mol": 2.52}

**N#CC[C@H](O)CC(=O)C[C@H]1CO1**

{"conformer": "1", "shape": "C2-C3-C4-O5 -179°; C3-C4-O5-H16 175°; C3-C4-C6-C7 178°; C4-C6-C7-O8 -5°; C6-C7-C9-C10 83°; hydrogen bond O5-H···O8 2.09 Å", "delta_e_kcal_per_mol": 0.00}
{"conformer": "2", "shape": "C2-C3-C4-O5 180°; C3-C4-O5-H16 180°; C3-C4-C6-C7 178°; C4-C6-C7-O8 -15°; C6-C7-C9-C10 -94°; hydrogen bond O5-H···O8 2.02 Å", "delta_e_kcal_per_mol": 0.29}
{"conformer": "3", "shape": "C2-C3-C4-O5 -178°; C3-C4-O5-H16 178°; C3-C4-C6-C7 -179°; C4-C6-C7-O8 -12°; C6-C7-C9-C10 163°; hydrogen bond O5-H···O8 2.06 Å", "delta_e_kcal_per_mol": 0.34}
{"conformer": "4", "shape": "C2-C3-C4-O5 -176°; C3-C4-O5-H16 -71°; C3-C4-C6-C7 66°; C4-C6-C7-O8 11°; C6-C7-C9-C10 -95°; hydrogen bond O5-H···O8 2.06 Å", "delta_e_kcal_per_mol": 0.95}
{"conformer": "5", "shape": "C2-C3-C4-O5 -179°; C3-C4-O5-H16 -70°; C3-C4-C6-C7 64°; C4-C6-C7-O8 15°; C6-C7-C9-C10 -173°; hydrogen bond O5-H···O8 2.06 Å", "delta_e_kcal_per_mol": 1.06}

**N#CC[C@H](O)CC(=O)CCF**

{"conformer": "1", "shape": "C2-C3-C4-O5 180°; C3-C4-O5-H15 176°; C3-C4-C6-C7 177°; C4-C6-C7-O8 -6°; C6-C7-C9-C10 -114°; hydrogen bond O5-H···O8 2.06 Å", "delta_e_kcal_per_mol": 0.00}
{"conformer": "2", "shape": "C2-C3-C4-O5 -177°; C3-C4-O5-H15 -167°; C3-C4-C6-C7 -174°; C4-C6-C7-O8 -56°; C6-C7-C9-C10 -58°; hydrogen bond O5-H···O8 2.01 Å", "delta_e_kcal_per_mol": 1.36}
{"conformer": "3", "shape": "C2-C3-C4-O5 -66°; C3-C4-O5-H15 172°; C3-C4-C6-C7 -180°; C4-C6-C7-O8 -4°; C6-C7-C9-C10 -104°; hydrogen bond O5-H···O8 2.14 Å", "delta_e_kcal_per_mol": 1.38}
{"conformer": "4", "shape": "C2-C3-C4-O5 75°; C3-C4-O5-H15 -95°; C3-C4-C6-C7 75°; C4-C6-C7-O8 47°; C6-C7-C9-C10 175°; hydrogen bond O5-H···O8 1.88 Å", "delta_e_kcal_per_mol": 1.74}